Electron affinities of radicals (calculated, isolated molecules, 298.15 K, from a machine-learned potential, ±0.7 kcal/mol):

radical                                       anion                                          electron affinity (kcal/mol)
C=C(C=O)C1(C#C[N]C(=O)NC2Cc3n[nH]nc32)CCC1CN  C=C(C=O)C1(C#C[N-]C(=O)NC2Cc3n[nH]nc32)CCC1CN  65.8
C=C(C=O)C1(C#CNC(=O)[N]C2Cc3n[nH]nc32)CCC1CN  C=C(C=O)C1(C#CNC(=O)[N-]C2Cc3n[nH]nc32)CCC1CN  78.0
C=C(C=O)C1(C#CNC(=O)NC2CC3=N[N]N=C32)CCC1CN   C=C(C=O)C1(C#CNC(=O)NC2Cc3n[n-]nc32)CCC1CN     85.2
FCC1=N[N]C=C1                                 FCc1cc[n-]n1                                   73.3
[O]C(=O)c1ccc(-c2ccccc2)nc1                   O=C([O-])c1ccc(-c2ccccc2)nc1                   89.5
[NH]c1ccc(C=Cc2ccccc2)cc1                     [NH-]c1ccc(C=Cc2ccccc2)cc1                     46.8